Heats of reaction, computed (isolated molecules, 298.15 K, from a machine-learned potential, ±0.6 kcal/mol)

reaction,ΔH (kcal/mol),ΔG (kcal/mol),log10 K
O=P(O)(O)O + OCC(O)F ⇌ O=P(O)(O)OC(F)CO + O,0.6,2.6,-1.9
O=CC(F)OP(=O)(O)O + [H][H] ⇌ O=P(O)(O)OC(F)CO,-24.6,-15.6,11.4
C=C(F)OP(=O)(O)O + O ⇌ O=P(O)(O)OC(F)CO,-14.5,-1.9,1.4
CCO + O=P(O)(O)OCF ⇌ O=P(O)(O)OC(F)CO + C,-10.3,-6.3,4.6
O=P(O)(O)OC(F)(Cl)CO + Cl ⇌ O=P(O)(O)OC(F)CO + ClCl,29.1,28.1,-20.6
CC(F)OP(=O)(O)O + CO ⇌ O=P(O)(O)OC(F)CO + C,-5.6,-2.4,1.8
O=P(O)(O)OC(F)C(O)Cl + Cl ⇌ O=P(O)(O)OC(F)CO + ClCl,29.1,28.6,-21.0
O=P(O)(O)OC=CO + O ⇌ O=P(O)(O)OC(O)CO,-16.2,-3.7,2.7
C=C(O)OP(=O)(O)O + O ⇌ O=P(O)(O)OC(O)CO,-13.0,-0.4,0.3
O=C(CO)OP(=O)(O)O + [H][H] ⇌ O=P(O)(O)OC(O)CO,-12.6,-2.3,1.7
O=P(O)(O)OC(O)(Cl)CO + Cl ⇌ O=P(O)(O)OC(O)CO + ClCl,30.5,29.6,-21.7
O=P(O)(O)OC(O)C(O)Cl + Cl ⇌ O=P(O)(O)OC(O)CO + ClCl,28.2,28.5,-20.9
O=P(O)(O)O + OCC(O)O ⇌ O=P(O)(O)OC(O)CO + O,-3.8,-1.3,1.0
CCO + O=P(O)(O)OCO ⇌ O=P(O)(O)OC(O)CO + C,-10.7,-6.8,5.0
CC(O)OP(=O)(O)O + CO ⇌ O=P(O)(O)OC(O)CO + C,-7.1,-3.5,2.6
CCO + O=P(O)(O)OCS ⇌ O=P(O)(O)OC(S)CO + C,-9.6,-6.4,4.7
C=C(S)OP(=O)(O)O + O ⇌ O=P(O)(O)OC(S)CO,-12.4,-0.6,0.4
O=CC(S)OP(=O)(O)O + [H][H] ⇌ O=P(O)(O)OC(S)CO,-21.4,-12.8,9.4
CC(S)OP(=O)(O)O + CO ⇌ O=P(O)(O)OC(S)CO + C,-8.1,-4.8,3.5
O=P(O)(O)OC(S)C(O)Cl + Cl ⇌ O=P(O)(O)OC(S)CO + ClCl,32.4,31.6,-23.2
O=P(O)(O)O + OCC(O)S ⇌ O=P(O)(O)OC(S)CO + O,-2.9,-0.7,0.5
O=P(O)(O)OC(S)(Cl)CO + Cl ⇌ O=P(O)(O)OC(S)CO + ClCl,26.9,25.5,-18.7
C=Cc1ccnc(O)c1 ⇌ C#Cc1ccnc(O)c1 + [H][H],42.0,33.2,-24.4
C#Cc1cc(O)nc(Cl)c1 + Cl ⇌ C#Cc1ccnc(O)c1 + ClCl,29.9,29.5,-21.6
C#C + Cc1ccnc(O)c1 ⇌ C#Cc1ccnc(O)c1 + C,-6.3,-5.6,4.1
C#Cc1ccnc(O)c1[N+](=O)[O-] + O ⇌ C#Cc1ccnc(O)c1 + O[N+](=O)[O-],21.9,20.1,-14.7
C#Cc1cc(O)nc([N+](=O)[O-])c1 + O ⇌ C#Cc1ccnc(O)c1 + O[N+](=O)[O-],27.6,26.3,-19.3
C#Cc1cc(O)ncc1Cl + Cl ⇌ C#Cc1ccnc(O)c1 + ClCl,26.7,26.3,-19.3
CCc1cc(O)ncc1Cl + Cl ⇌ CCc1ccnc(O)c1 + ClCl,28.5,27.8,-20.3
CCc1cc(O)ncc1[N+](=O)[O-] + O ⇌ CCc1ccnc(O)c1 + O[N+](=O)[O-],27.2,25.3,-18.5
CC(Cl)c1ccnc(O)c1 + Cl ⇌ CCc1ccnc(O)c1 + ClCl,29.3,28.4,-20.8
CC + Cc1ccnc(O)c1 ⇌ CCc1ccnc(O)c1 + C,-2.5,-1.3,0.9
Oc1cc(CCCl)ccn1 + Cl ⇌ CCc1ccnc(O)c1 + ClCl,28.2,27.8,-20.4
CCc1ccnc(O)c1[N+](=O)[O-] + O ⇌ CCc1ccnc(O)c1 + O[N+](=O)[O-],24.2,21.9,-16.0
CCc1cc(O)nc(Cl)c1 + Cl ⇌ CCc1ccnc(O)c1 + ClCl,30.6,30.1,-22.1
COc1cc(O)ncc1[N+](=O)[O-] + O ⇌ COc1ccnc(O)c1 + O[N+](=O)[O-],23.6,22.3,-16.4
COc1ccnc(O)c1Cl + Cl ⇌ COc1ccnc(O)c1 + ClCl,24.6,24.1,-17.7
COc1cc(O)nc(Cl)c1 + Cl ⇌ COc1ccnc(O)c1 + ClCl,30.3,29.8,-21.8
COc1ccnc(O)c1[N+](=O)[O-] + O ⇌ COc1ccnc(O)c1 + O[N+](=O)[O-],20.9,19.2,-14.1
Oc1cc(OCCl)ccn1 + Cl ⇌ COc1ccnc(O)c1 + ClCl,29.1,28.5,-20.9